Calculated isomers of C11H18O3 (isolated molecules, 298.15 K, from a machine-learned potential, ±0.2 kcal/mol)

isomer: enthalpy above the lowest of these (kcal/mol)
C=C[C@@H](CCO)OC/C=C/CC(C)=O: 0.0
C=C[C@@H](CCO)OC/C=C\CC(C)=O: 2.0